Computed binding of pairs of molecules (isolated molecules, best geometry found, against the relaxed molecules far apart, from a machine-learned potential, ±0.1 kcal/mol)

{"pair": "COC(=O)O with C#N (hydrogen cyanide)", "energy_gained_on_contact_kcal_per_mol": 5.6, "closest_contact": "O···H 2.02 Å"}